Bond dissociation enthalpy by substituent, calculated (gas phase, 298.15 K, ±0.6 kcal/mol):

substituent,molecule,product,bond dissociation enthalpy (kcal/mol)
benzyl,N#Cc1cscc1Cc1ccccc1,N#Cc1[c]scc1Cc1ccccc1 + [H],119.1
acetoxy,CC(=O)Oc1cscc1C#N,CC(=O)Oc1cs[c]c1C#N + [H],119.5
mercapto,N#Cc1cscc1S,N#Cc1[c]scc1S + [H],119.3
hydroxy,N#Cc1cscc1O,N#Cc1[c]scc1O + [H],119.5
amino,N#Cc1cscc1N,N#Cc1[c]scc1N + [H],119.3
isopropyl,CC(C)c1cscc1C#N,CC(C)c1cs[c]c1C#N + [H],119.0
ethynyl,C#Cc1cscc1C#N,C#Cc1cs[c]c1C#N + [H],119.5
methoxy,COc1cscc1C#N,COc1cs[c]c1C#N + [H],119.3